Computed bonds broken and formed (isolated molecules, 298.15 K, bond dissociation enthalpies in kJ/mol, from a machine-learned potential, ±2 kJ/mol):

Cc1ccc(C2C=CCC2)cc1 + ammonia (N) -> Cc1ccc(N)cc1 + C1=CCCC1: ΔH 28.8 kJ/mol
  broken: C-C in Cc1ccc(C2C=CCC2)cc1 366.2, N-H in ammonia (N) 448.6
  formed: C-N in Cc1ccc(N)cc1 433.8, C-H in C1=CCCC1 352.2

C#CC(=S)CCN + methane (C) -> CC(=S)CCN + acetylene (C#C): ΔH 23.6 kJ/mol
  broken: C-C in C#CC(=S)CCN 496.7, C-H in methane (C) 438.0
  formed: C-C in CC(=S)CCN 353.9, C-H in acetylene (C#C) 557.2